Enthalpies of isomers (calculated, isolated molecules, 298.15 K, ±1.9 kJ/mol):

C9H19O2PSi

isomer,relative enthalpy (kJ/mol)
CP(C)[C@H]1C(=O)OC[C@@H]1[Si](C)(C)C,0
CP(C)/C(O)=C/C(=O)C[Si](C)(C)C,26
CP(C)CC(=O)/C=C(\O)[Si](C)(C)C,40

C15H8N4O3S

isomer,relative enthalpy (kJ/mol)
O=C(Oc1ncc(C#C/C=N\O)s1)c1ccc2cnncc2c1,0
O=C(Oc1ncc(C#C/C=N/O)s1)c1ccc2cnncc2c1,11